Computed electron affinities of radicals (gas phase, 298.15 K, machine-learned potential, ±0.5 kcal/mol)

radical: anion; electron affinity (kcal/mol)
- CCO[CH]S(C)(=O)=O: CCO[CH-]S(C)(=O)=O; 41.0
- [CH2]S(=O)(=O)COCC: [CH2-]S(=O)(=O)COCC; 53.3